Calculated geometry (gas phase, Å, at the energy minimum):

24
C7H11BO5
O -0.663 1.148 0.448
H -2.500 1.512 2.292
C 2.064 -0.823 1.240
H 0.868 2.478 -2.796
O 0.554 -2.662 0.170
H 0.275 -0.303 -0.700
H -3.158 1.754 0.681
C -1.623 0.290 0.798
O -1.546 -0.911 0.658
C -0.717 1.088 -2.627
H -1.083 1.317 -3.615
C 1.555 0.370 0.912
O 2.834 -3.065 0.494
C -2.804 1.001 1.381
H -3.586 0.283 1.598
H 2.829 -0.812 2.010
C 0.537 0.599 -0.151
H -1.250 0.348 -2.051
H -0.189 -2.071 0.357
H 1.882 1.279 1.403
B 1.762 -2.228 0.599
H 2.579 -3.906 0.108
O 1.017 1.582 -1.008
C 0.366 1.732 -2.200

Structure: C=CO[C@@H](/C=C\B(O)O)OC(C)=O